Calculated conformers (isolated molecules, atoms numbered as in the SMILES, hydrogens last, machine-learned potential, ±0.004 eV)

C[C@@H]1[C@@H](CO)C[C@@H]1OCCN1[C@@H](CN)CC[C@@H]1P(C)C:

conformer	shape	energy above the lowest (eV)
1	C2-C3-C4-O5 -73°; C3-C4-O5-H28 57°; C6-C7-O8-C9 176°; C7-O8-C9-C10 176°; O8-C9-C10-N11 180°	0.000
2	C2-C3-C4-O5 -71°; C3-C4-O5-H28 -180°; C6-C7-O8-C9 72°; C7-O8-C9-C10 -175°; O8-C9-C10-N11 179°	0.026
3	C2-C3-C4-O5 170°; C3-C4-O5-H28 180°; C6-C7-O8-C9 159°; C7-O8-C9-C10 74°; O8-C9-C10-N11 -173°	0.077
4	C2-C3-C4-O5 53°; C3-C4-O5-H28 -178°; C6-C7-O8-C9 77°; C7-O8-C9-C10 85°; O8-C9-C10-N11 -164°	0.080
5	C2-C3-C4-O5 51°; C3-C4-O5-H28 179°; C6-C7-O8-C9 175°; C7-O8-C9-C10 176°; O8-C9-C10-N11 -168°	0.095

C[C@@H]1[C@H](CO)C[C@@H]1OCCN1[C@@H](CN)CC[C@@H]1P(C)C:

conformer	shape	energy above the lowest (eV)
1	C2-C3-C4-O5 71°; C3-C4-O5-H28 -60°; C6-C7-O8-C9 175°; C7-O8-C9-C10 163°; O8-C9-C10-N11 -74°	0.000
2	C2-C3-C4-O5 -172°; C3-C4-O5-H28 -61°; C6-C7-O8-C9 70°; C7-O8-C9-C10 172°; O8-C9-C10-N11 81°	0.009
3	C2-C3-C4-O5 -62°; C3-C4-O5-H28 17°; C6-C7-O8-C9 172°; C7-O8-C9-C10 -168°; O8-C9-C10-N11 69°; hydrogen bond O5-H···O8 1.85 Å	0.029
4	C2-C3-C4-O5 -176°; C3-C4-O5-H28 177°; C6-C7-O8-C9 176°; C7-O8-C9-C10 -93°; O8-C9-C10-N11 -171°	0.044
5	C2-C3-C4-O5 75°; C3-C4-O5-H28 62°; C6-C7-O8-C9 169°; C7-O8-C9-C10 178°; O8-C9-C10-N11 51°	0.093

CP(C)[C@H]1CC[C@H](Nc2nc(CSc3nocc3C#N)ns2)CC1:

conformer	shape	energy above the lowest (eV)
1	C1-P2-C4-C5 56°; C6-C7-N8-C9 80°; C7-N8-C9-N10 -164°; N10-C11-C12-S13 78°; C11-C12-S13-C14 69°; P2 on C4 equatorial; N8 on C7 equatorial	0.000
2	C1-P2-C4-C5 56°; C6-C7-N8-C9 154°; C7-N8-C9-N10 -167°; N10-C11-C12-S13 57°; C11-C12-S13-C14 -87°; P2 on C4 equatorial; N8 on C7 equatorial	0.022
3	C1-P2-C4-C5 169°; C6-C7-N8-C9 161°; C7-N8-C9-N10 167°; N10-C11-C12-S13 60°; C11-C12-S13-C14 175°; P2 on C4 equatorial; N8 on C7 equatorial	0.026
4	C1-P2-C4-C5 169°; C6-C7-N8-C9 78°; C7-N8-C9-N10 -170°; N10-C11-C12-S13 -169°; C11-C12-S13-C14 70°; P2 on C4 equatorial; N8 on C7 equatorial	0.044
5	C1-P2-C4-C5 54°; C6-C7-N8-C9 80°; C7-N8-C9-N10 -174°; N10-C11-C12-S13 -81°; C11-C12-S13-C14 -61°; P2 on C4 equatorial; N8 on C7 equatorial	0.064